Electron affinities of radicals, computed (gas phase, 298.15 K, machine-learned potential, ±0.6 kcal/mol):

{"radical": "CCC1=Cc2cccc(C(C)C)c2[N]1", "anion": "CCc1cc2cccc(C(C)C)c2[n-]1", "electron_affinity_kcal_per_mol": 56.4}
{"radical": "CCc1cc2cccc(C([NH])=O)c2[nH]1", "anion": "CCc1cc2cccc(C([NH-])=O)c2[nH]1", "electron_affinity_kcal_per_mol": 75.7}
{"radical": "CCC1=Cc2cccc(C(N)=O)c2[N]1", "anion": "CCc1cc2cccc(C(N)=O)c2[n-]1", "electron_affinity_kcal_per_mol": 67.0}
{"radical": "CCC1=Cc2cccc(C)c2[N]1", "anion": "CCc1cc2cccc(C)c2[n-]1", "electron_affinity_kcal_per_mol": 55.2}
{"radical": "CCC1=Cc2cccc(C=O)c2[N]1", "anion": "CCc1cc2cccc(C=O)c2[n-]1", "electron_affinity_kcal_per_mol": 65.7}